Reaction thermochemistry (computed, isolated molecules, 298.15 K, machine-learned potential, ±0.9 kcal/mol)

reaction	reaction enthalpy (kcal/mol)	Gibbs energy of reaction (kcal/mol)
CC(C)c1cccc(C(=O)NC[N+](=O)[O-])c1 + nitric acid, O[N+](=O)[O-] → CC(C)c1ccc([N+](=O)[O-])c(C(=O)NC[N+](=O)[O-])c1 + water, O	-25.3	-23.8
CCCNC(=O)c1cccc(Br)c1 + chlorine, ClCl → O=C(NCCCCl)c1cccc(Br)c1 + hydrogen chloride, Cl	-29.7	-28.5
CCCNC(=O)c1cccc(C(=O)OC)c1 + chlorine, ClCl → CCCNC(=O)c1cc(C(=O)OC)ccc1Cl + hydrogen chloride, Cl	-26.4	-25.7
CCCNC(=O)c1cccc(C(F)(F)F)c1 + nitric acid, O[N+](=O)[O-] → CCCNC(=O)c1ccc([N+](=O)[O-])c(C(F)(F)F)c1 + water, O	-21.4	-19.9
CCCNC(=O)c1cccc(C)c1 + nitric acid, O[N+](=O)[O-] → CCCNC(=O)c1cccc(C)c1[N+](=O)[O-] + water, O	-25.8	-23.9
CCCNC(=O)c1cccc(C2CC2)c1 + chlorine, ClCl → CCCNC(=O)c1cccc(C2(Cl)CC2)c1 + hydrogen chloride, Cl	-28.0	-27.3